Computed positions (Å) and forces (eV/Å, ±0.009), a distorted molecule. Atoms in the order of the SMILES, hydrogens last

O=C(C[N+](=O)[O-])NO:

Energy above the relaxed shape: 0.759 eV

atom x y z Fx Fy Fz
O1 0.984 -0.031 -1.756 0.145 -0.370 -2.066
C2 0.229 -0.011 -0.825 2.829 1.304 4.349
C3 0.907 0.325 0.546 -1.725 0.264 -0.616
N4 0.164 0.016 1.750 -3.066 -0.131 3.385
O5 -0.999 0.563 1.904 2.763 -1.200 -0.929
O6 0.652 -0.708 2.647 -0.397 1.173 -2.050
N7 -1.030 -0.261 -0.762 -1.321 -1.135 -2.345
O8 -1.561 -0.596 -1.993 0.943 0.288 -2.418
H9 1.117 1.355 0.629 -0.026 1.357 -0.257
H10 1.810 -0.151 0.646 1.970 -1.473 -0.177
H11 -1.721 0.041 -0.124 -0.230 0.387 0.960
H12 -0.788 -0.400 -2.681 -1.884 -0.465 2.163